Calculated effects of one substituent (gas phase, 298.15 K, ±1.9 kJ/mol):

**Bond dissociation enthalpy**

substituent,molecule,product,bond dissociation enthalpy (kJ/mol)
4-chlorophenyl,CS(=O)(=O)C(CO)Cc1ccc(Cl)cc1,CS(=O)(=O)[CH]CO + [CH2]c1ccc(Cl)cc1,332
dimethylphosphino,CP(C)CC(CO)S(C)(=O)=O,[CH2]P(C)C + CS(=O)(=O)[CH]CO,359
hydroxy,CS(=O)(=O)C(CO)CO,CS(=O)(=O)[CH]CO + [CH2]O,371
bromo,CS(=O)(=O)C(CO)CBr,CS(=O)(=O)[CH]CO + [CH2]Br,373
allyl,C=CCCC(CO)S(C)(=O)=O,[CH2]CC=C + CS(=O)(=O)[CH]CO,378
H,CC(CO)S(C)(=O)=O,[CH3] + CS(=O)(=O)[CH]CO,382
propargyl,C#CCCC(CO)S(C)(=O)=O,C#CC[CH2] + CS(=O)(=O)[CH]CO,384
methoxymethyl,COCCC(CO)S(C)(=O)=O,[CH2]COC + CS(=O)(=O)[CH]CO,388

substituent,molecule,product,bond dissociation enthalpy (kJ/mol)
mercapto,CN(C)c1c[nH]c(S)n1,CN(C)c1[c][nH]c(S)n1 + [H],448
phenyl,CN(C)c1c[nH]c(-c2ccccc2)n1,CN(C)c1[c][nH]c(-c2ccccc2)n1 + [H],450
bromo,CN(C)c1c[nH]c(Br)n1,CN(C)c1[c][nH]c(Br)n1 + [H],451
methyl,Cc1nc(N(C)C)c[nH]1,Cc1nc(N(C)C)[c][nH]1 + [H],453
hydroxymethyl,CN(C)c1c[nH]c(CO)n1,CN(C)c1[c][nH]c(CO)n1 + [H],455
cyano,CN(C)c1c[nH]c(C#N)n1,CN(C)c1[c][nH]c(C#N)n1 + [H],457
nitro,CN(C)c1c[nH]c([N+](=O)[O-])n1,CN(C)c1[c][nH]c([N+](=O)[O-])n1 + [H],461
methoxycarbonyl,COC(=O)c1nc(N(C)C)c[nH]1,COC(=O)c1nc(N(C)C)[c][nH]1 + [H],462

**Proton affinity**

substituent,molecule,product,proton affinity (kJ/mol)
chloromethyl,CC(=O)CSSCCCl,CC(=O)C[SH+]SCCCl,804
difluoromethyl,CC(=O)CSSCC(F)F,CC(=O)C[SH+]SCC(F)F,808
H,CSSCC(C)=O,CS[SH+]CC(C)=O,819
methylsulfonyl,CC(=O)CSSCS(C)(=O)=O,CC(=O)C[SH+]SCS(C)(=O)=O,820
fluoromethyl,CC(=O)CSSCCF,CC(=O)C[SH+]SCCF,821
phenyl,CC(=O)CSSCc1ccccc1,CC(=O)C[SH+]SCc1ccccc1,833